# Computed conformers (isolated molecules, atoms numbered as in the SMILES, hydrogens last, machine-learned potential, ±0.1 kcal/mol)

## O=C(CCCO)O/N=C\C(F)(F)F

| conformer | shape | ΔE (kcal/mol) |
| --- | --- | --- |
| 1 | O1-C2-C3-C4 -13°; C2-C3-C4-C5 -81°; C3-C4-C5-O6 50°; C4-C5-O6-H20 49°; O1-C2-O7-N8 1°; hydrogen bond O6-H···O1 2.29 Å | 0.00 |
| 2 | O1-C2-C3-C4 -4°; C2-C3-C4-C5 179°; C3-C4-C5-O6 60°; C4-C5-O6-H20 180°; O1-C2-O7-N8 -1° | 0.75 |
| 3 | O1-C2-C3-C4 10°; C2-C3-C4-C5 72°; C3-C4-C5-O6 60°; C4-C5-O6-H20 71°; O1-C2-O7-N8 3° | 0.77 |
| 4 | O1-C2-C3-C4 -25°; C2-C3-C4-C5 70°; C3-C4-C5-O6 -87°; C4-C5-O6-H20 50°; O1-C2-O7-N8 -3°; hydrogen bond O6-H···O1 1.91 Å | 0.83 |

## C=CCC(=O)O/N=C/CCl

| conformer | shape | ΔE (kcal/mol) |
| --- | --- | --- |
| 1 | C1-C2-C3-C4 -130°; C2-C3-C4-O5 -22°; C3-C4-O6-N7 174°; C4-O6-N7-C8 173°; N7-C8-C9-Cl10 -121° | 0.00 |
| 2 | C1-C2-C3-C4 -130°; C2-C3-C4-O5 -18°; C3-C4-O6-N7 178°; C4-O6-N7-C8 180°; N7-C8-C9-Cl10 121° | 0.03 |
| 3 | C1-C2-C3-C4 -125°; C2-C3-C4-O5 -59°; C3-C4-O6-N7 179°; C4-O6-N7-C8 177°; N7-C8-C9-Cl10 -122° | 0.24 |
| 4 | C1-C2-C3-C4 -121°; C2-C3-C4-O5 -74°; C3-C4-O6-N7 -177°; C4-O6-N7-C8 179°; N7-C8-C9-Cl10 122° | 0.32 |
| 5 | C1-C2-C3-C4 -127°; C2-C3-C4-O5 -3°; C3-C4-O6-N7 2°; C4-O6-N7-C8 -177°; N7-C8-C9-Cl10 -119° | 0.39 |

## C=CCC(=O)O/N=C\CCl

| conformer | shape | ΔE (kcal/mol) |
| --- | --- | --- |
| 1 | C1-C2-C3-C4 -129°; C2-C3-C4-O5 -2°; C3-C4-O6-N7 0°; C4-O6-N7-C8 180°; N7-C8-C9-Cl10 -179° | 0.00 |
| 2 | C1-C2-C3-C4 130°; C2-C3-C4-O5 13°; C3-C4-O6-N7 -178°; C4-O6-N7-C8 179°; N7-C8-C9-Cl10 -179° | 0.52 |

## C=C[C@]1(C(N)=O)CCC[C@H](O)N1

| conformer | shape | ΔE (kcal/mol) |
| --- | --- | --- |
| 1 | C1-C2-C3-C4 -111°; C2-C3-C4-N5 92°; C3-C4-N5-H16 -171°; C9-C10-O11-H25 41°; C2 on C3 equatorial; C4 on C3 axial; O11 on C10 equatorial | 0.00 |
| 2 | C1-C2-C3-C4 103°; C2-C3-C4-N5 -37°; C3-C4-N5-H16 13°; C9-C10-O11-H25 -168°; C2 on C3 axial; C4 on C3 equatorial; O11 on C10 axial; hydrogen bond N12-H···O6 2.10 Å | 0.18 |
| 3 | C1-C2-C3-C4 -7°; C2-C3-C4-N5 -79°; C3-C4-N5-H16 170°; C9-C10-O11-H25 -70°; C2 on C3 equatorial; C4 on C3 axial; O11 on C10 equatorial | 0.44 |
| 4 | C1-C2-C3-C4 9°; C2-C3-C4-N5 93°; C3-C4-N5-H16 -177°; C9-C10-O11-H25 -62°; C2 on C3 equatorial; C4 on C3 axial; O11 on C10 equatorial | 1.23 |
| 5 | C1-C2-C3-C4 -74°; C2-C3-C4-N5 -28°; C3-C4-N5-H16 177°; C9-C10-O11-H25 -160°; C2 on C3 axial; C4 on C3 equatorial; O11 on C10 axial; hydrogen bond N12-H···O6 2.13 Å | 2.04 |

## C=C[C@]1(C(N)=O)CCC[C@@H](O)N1

| conformer | shape | ΔE (kcal/mol) |
| --- | --- | --- |
| 1 | C1-C2-C3-C4 -117°; C2-C3-C4-N5 136°; C3-C4-N5-H16 172°; C9-C10-O11-H25 64°; C2 on C3 axial; C4 on C3 equatorial; O11 on C10 equatorial | 0.00 |
| 2 | C1-C2-C3-C4 -127°; C2-C3-C4-N5 -87°; C3-C4-N5-H16 -17°; C9-C10-O11-H25 153°; C2 on C3 equatorial; C4 on C3 axial; O11 on C10 axial; hydrogen bond O11-H···O6 2.09 Å | 0.26 |
| 3 | C1-C2-C3-C4 -138°; C2-C3-C4-N5 116°; C3-C4-N5-H16 30°; C9-C10-O11-H25 -61°; C2 on C3 equatorial; C4 on C3 axial; O11 on C10 axial; hydrogen bond N5-H···O11 1.92 Å | 0.73 |
| 4 | C1-C2-C3-C4 3°; C2-C3-C4-N5 104°; C3-C4-N5-H16 175°; C9-C10-O11-H25 -61°; C2 on C3 equatorial; C4 on C3 axial; O11 on C10 axial; hydrogen bond N5-H···O11 1.99 Å | 1.82 |
| 5 | C1-C2-C3-C4 -129°; C2-C3-C4-N5 -69°; C3-C4-N5-H16 -176°; C9-C10-O11-H25 165°; hydrogen bond O11-H···O6 2.22 Å | 2.19 |

## C[Si](C)(C)[C@H]1N[C@H]1O

| conformer | shape | ΔE (kcal/mol) |
| --- | --- | --- |
| 1 | C1-Si2-C5-N6 85°; N6-C7-O8-H21 7° | 0.00 |
| 2 | C1-Si2-C5-N6 106°; N6-C7-O8-H21 -85° | 0.86 |
| 3 | C1-Si2-C5-N6 104°; N6-C7-O8-H21 157° | 2.35 |